## Geometry and vibrations (calculated, gas phase, Å, at the energy minimum)

### COc1nnc([C@H](C)[C@@H](Cl)Br)n1C(C)C, C9H15BrClN3O

Harmonic vibrations (cm^-1): 24, 37, 51, 70, 89, 105, 148, 160, 169, 192, 204, 226, 232, 247, 270, 280, 288, 310, 331, 406, 432, 442, 472, 577, 646, 693, 711, 734, 740, 762, 817, 908, 928, 938, 964, 996, 1045, 1080, 1083, 1106, 1129, 1148, 1170, 1190, 1202, 1217, 1224, 1236, 1279, 1320, 1344, 1354, 1378, 1408, 1414, 1425, 1458, 1469, 1492, 1493, 1500, 1502, 1503, 1505, 1511, 1523, 1528, 1556, 1612, 3046, 3054, 3054, 3061, 3079, 3094, 3125, 3133, 3133, 3138, 3144, 3149, 3151, 3153, 3177
Zero-point energy: 638 kJ/mol
Entropy at 298.15 K (vibrations below 60 cm^-1 counted as 60): 556.0 J/(mol K)
Rotational constants (GHz): 0.668, 0.262, 0.245

30
C9H15BrClN3O
H -3.89 -1.45 0.34
C -0.52 1.59 2.00
H -0.74 2.35 1.26
C 1.35 0.69 -1.64
C -1.38 -0.84 0.16
H -2.91 -2.89 0.63
H -0.02 2.05 2.84
C 0.15 -0.02 -1.10
N -0.66 -0.70 -1.86
H 1.38 -1.32 1.96
H -1.45 1.15 2.34
H 0.43 1.12 -3.54
C -3.21 -1.93 1.04
H 1.28 -0.12 3.25
N -1.66 -1.23 -1.05
O -2.07 -1.10 1.27
Cl 3.77 0.38 -2.88
C 2.32 -0.36 -2.18
H 1.30 0.96 1.05
H 1.86 1.23 -0.84
C 0.92 1.66 -2.74
H 1.78 2.21 -3.13
C 0.74 -0.57 2.42
Br 2.86 -1.59 -0.77
N -0.25 -0.08 0.22
H -0.15 -1.05 2.80
H -3.68 -2.05 2.01
H 0.21 2.38 -2.33
C 0.38 0.51 1.41
H 1.85 -0.97 -2.94

### COCC(=S)Br, C3H5BrOS

Harmonic vibrations (cm^-1): 70, 130, 154, 213, 248, 317, 398, 441, 663, 846, 956, 1008, 1171, 1182, 1236, 1263, 1320, 1384, 1458, 1484, 1499, 1517, 2997, 3014, 3080, 3086, 3154
Zero-point energy: 205 kJ/mol
Entropy at 298.15 K (vibrations below 60 cm^-1 counted as 60): 368.4 J/(mol K)
Rotational constants (GHz): 3.224, 1.010, 0.813

11
C3H5BrOS
Br -2.14 -0.58 2.32
H -0.09 -1.35 0.44
C -1.06 0.42 1.09
H 0.72 -0.49 1.75
H 0.69 -0.98 -1.68
C 0.20 -0.35 0.79
O 1.08 0.27 -0.08
S -1.49 1.85 0.53
H 1.55 0.55 -2.02
C 0.75 0.09 -1.44
H -0.20 0.57 -1.69

### CN(C)CC(C)(C)c1ncns1, C8H15N3S

Harmonic vibrations (cm^-1): 35, 67, 71, 112, 186, 196, 233, 244, 257, 270, 283, 299, 326, 345, 415, 439, 448, 508, 561, 593, 688, 704, 790, 855, 870, 891, 926, 936, 962, 992, 1034, 1071, 1078, 1095, 1122, 1160, 1188, 1205, 1226, 1255, 1291, 1301, 1312, 1355, 1377, 1399, 1415, 1429, 1445, 1469, 1488, 1492, 1494, 1500, 1504, 1505, 1508, 1516, 1520, 1533, 2944, 2948, 2994, 3031, 3037, 3060, 3075, 3083, 3109, 3113, 3116, 3122, 3133, 3136, 3228
Zero-point energy: 604 kJ/mol
Entropy at 298.15 K (vibrations below 60 cm^-1 counted as 60): 469.1 J/(mol K)
Rotational constants (GHz): 1.164, 0.681, 0.574

27
C8H15N3S
C 0.37 0.92 -1.88
H 3.30 -1.22 0.63
N -2.40 -0.45 0.20
N -2.51 -2.45 -0.95
H -0.29 1.01 -2.74
H -1.92 2.30 -1.21
H 1.40 -2.48 1.29
C 0.54 0.68 0.60
H -0.03 0.73 1.54
H 1.03 1.78 -1.87
N 1.33 -0.54 0.53
H -3.87 -1.94 0.53
H -0.20 -1.75 1.29
S -1.20 -1.70 -1.60
C 2.75 -0.29 0.75
C 0.85 -1.55 1.46
H -0.55 2.99 -0.34
C -0.43 0.85 -0.59
C -1.23 2.14 -0.38
H 0.98 -1.25 2.51
H 0.98 0.02 -2.01
H 3.11 0.42 0.01
H 1.21 1.55 0.59
C -3.00 -1.65 -0.04
H -1.81 2.09 0.54
H 2.96 0.11 1.75
C -1.37 -0.32 -0.60

### CP(C)[C@]1(C(F)(F)F)OCC[C@H](Sc2cn[nH]c2F)CO1, C11H15F4N2O2PS

Harmonic vibrations (cm^-1): 20, 29, 38, 47, 62, 71, 114, 144, 160, 170, 185, 204, 207, 214, 229, 256, 260, 272, 284, 291, 300, 326, 344, 371, 373, 399, 426, 445, 482, 493, 499, 547, 561, 589, 674, 679, 691, 695, 703, 737, 751, 815, 830, 846, 875, 890, 896, 909, 932, 958, 970, 982, 992, 1045, 1056, 1101, 1105, 1120, 1153, 1156, 1163, 1201, 1204, 1217, 1224, 1255, 1309, 1313, 1316, 1321, 1332, 1338, 1345, 1357, 1399, 1407, 1414, 1456, 1466, 1474, 1478, 1481, 1484, 1501, 1508, 1542, 1635, 3034, 3040, 3047, 3057, 3066, 3081, 3092, 3125, 3128, 3131, 3142, 3143, 3156, 3254, 3680
Zero-point energy: 702 kJ/mol
Entropy at 298.15 K (vibrations below 60 cm^-1 counted as 60): 631.4 J/(mol K)
Rotational constants (GHz): 0.476, 0.139, 0.134

36
C11H15F4N2O2PS
C -2.72 0.40 1.09
H 2.07 -0.34 2.73
O -0.82 -0.34 0.02
H 0.85 0.71 -0.67
C -2.84 1.91 -1.71
P -1.33 2.23 -0.73
H 2.00 1.05 1.66
O -0.58 1.37 1.61
C 0.12 0.46 2.48
H -2.77 0.92 -2.18
H 3.25 -4.21 0.30
C 1.44 -0.82 0.74
N 2.95 -4.51 -1.74
C -1.34 0.84 0.56
F -3.42 1.44 1.55
H 0.21 1.00 3.42
H 0.63 -0.95 -1.25
H 1.09 -1.80 1.05
C -1.87 3.68 0.25
H -1.83 4.55 -0.41
H -0.47 -0.44 2.65
F 2.63 -1.35 -3.13
F -2.62 -0.47 2.10
H -3.76 1.97 -1.13
H 2.64 -3.93 -3.69
C 1.49 0.12 1.94
H -2.87 3.58 0.66
C 3.08 -3.76 -0.66
C 2.99 -2.37 -0.94
H -2.87 2.65 -2.50
F -3.45 -0.19 0.14
H -1.16 3.85 1.07
S 3.15 -1.01 0.14
N 2.76 -3.62 -2.74
C 2.79 -2.35 -2.30
C 0.56 -0.30 -0.38

### CP(C)[C@]1(C(F)(F)F)OCC[C@@H](Sc2cn[nH]c2F)CO1, C11H15F4N2O2PS

Harmonic vibrations (cm^-1): 21, 29, 41, 45, 64, 72, 127, 143, 150, 173, 184, 199, 208, 228, 247, 257, 260, 270, 275, 286, 303, 332, 336, 362, 389, 404, 426, 454, 482, 499, 512, 540, 562, 586, 675, 680, 692, 695, 703, 737, 750, 789, 832, 859, 878, 890, 891, 910, 932, 965, 969, 978, 983, 1038, 1063, 1100, 1102, 1133, 1151, 1156, 1163, 1200, 1205, 1223, 1232, 1254, 1304, 1314, 1320, 1324, 1327, 1337, 1344, 1351, 1398, 1408, 1409, 1455, 1465, 1474, 1479, 1480, 1484, 1504, 1510, 1543, 1633, 3040, 3041, 3047, 3049, 3057, 3091, 3094, 3118, 3126, 3131, 3143, 3155, 3156, 3254, 3677
Zero-point energy: 702 kJ/mol
Entropy at 298.15 K (vibrations below 60 cm^-1 counted as 60): 628.5 J/(mol K)
Rotational constants (GHz): 0.507, 0.159, 0.147

36
C11H15F4N2O2PS
C 0.05 -0.98 -1.76
H -2.75 2.39 2.34
O -0.69 1.27 0.18
H -2.33 -1.30 3.45
C -1.25 1.11 -1.13
C 3.16 0.45 -3.26
N 4.57 0.09 -1.73
C -0.25 0.48 -2.08
H -2.52 -2.23 1.94
S 1.29 -1.69 -2.89
H -0.83 -1.60 -1.96
C -0.94 0.23 1.08
H 0.79 -2.24 -0.18
H 0.68 1.05 -2.04
C 0.01 0.56 2.26
H 5.39 0.24 -1.16
H -0.64 0.55 -3.10
O -0.65 -1.05 0.57
H -2.17 0.53 -1.08
F 3.76 -1.78 -0.65
F -0.18 -0.29 3.27
P -2.79 0.12 1.48
C -3.02 1.42 2.75
H 2.70 0.94 -4.10
H 1.28 -0.54 -0.04
F -0.19 1.79 2.71
H -1.49 2.12 -1.46
C 2.69 -0.69 -2.56
H -4.09 1.45 2.99
C 0.46 -1.21 -0.31
C -2.89 -1.39 2.51
C 3.65 -0.87 -1.60
H -3.94 -1.56 2.74
H -2.46 1.24 3.66
F 1.30 0.47 1.91
N 4.29 0.93 -2.75